**Computed reaction energies (gas phase, 298.15 K, from a machine-learned potential, ±0.04 eV)**

reaction,type,reaction enthalpy (eV),Gibbs energy of reaction (eV),log10 K
O=C(CC(F)(F)F)OO[N+](=O)[O-] + ClCl → O=C(OO[N+](=O)[O-])C(Cl)C(F)(F)F + Cl,chlorination of a saturated carbon,-0.836,-0.805,13.6
CC(C)c1ccc2ccc(S(C)(=O)=O)cc2n1 + ClCl → CC(C)(Cl)c1ccc2ccc(S(C)(=O)=O)cc2n1 + Cl,chlorination of a saturated carbon,-1.360,-1.304,22.0
SC1(C=Cc2ccccc2)CCCC(Cl)CC1 + BrBr → SC1(C(Br)C(Br)c2ccccc2)CCCC(Cl)CC1,addition of bromine to the C=C bond,-0.831,-0.278,4.7
Nc1nc(=O)[nH]cc1-c1ccc([N+](=O)[O-])cc1 + O[N+](=O)[O-] → Nc1nc(=O)[nH]c([N+](=O)[O-])c1-c1ccc([N+](=O)[O-])cc1 + O,nitration of the aromatic ring with nitric acid,-0.959,-0.917,15.5
C#CCC(=O)Nc1cccc(C#N)c1 + O → C#CCC(=O)Nc1cccc(C(N)=O)c1,addition of water to the C≡N bond,-0.798,-0.304,5.1
O=C(Nc1c[nH]cn1)N(C1CCCOC1)C(F)(F)F + O[N+](=O)[O-] → O=C(Nc1c[nH]c([N+](=O)[O-])n1)N(C1CCCOC1)C(F)(F)F + O,nitration of the aromatic ring with nitric acid,-1.123,-1.045,17.7
CC(C)(C)C1CC(=O)N(C2CC2)C1 + C → CC(C)C + CC1CC(=O)N(C2CC2)C1,exchange of groups with methane,0.164,0.073,-1.2
CN(C)C1CCCC(C#N)O1 + ClCl → CN(C)C1(Cl)CCCC(C#N)O1 + Cl,chlorination of a saturated carbon,-1.424,-1.374,23.2